Reaction enthalpies from bond strengths (calculated, gas phase, 298.15 K, bond dissociation enthalpies in kcal/mol, ±0.5 kcal/mol)

Oc1cccnc1F + [H][H] (hydrogen) -> Fc1ccccn1 (2-fluoropyridine) + O (water): ΔH -16.6 kcal/mol
  broken: C-O in Oc1cccnc1F 112.9, H-H in [H][H] (hydrogen) 104.1
  formed: C-H in Fc1ccccn1 (2-fluoropyridine) 115.0, O-H in O (water) 118.6

O=CCO + OO (hydrogen peroxide) -> O (water) + O=CC(O)O: ΔH -68.8 kcal/mol
  broken: H-C in O=CCO 79.5, O-O in OO (hydrogen peroxide) 50.1
  formed: H-O in O (water) 118.6, C-O in O=CC(O)O 79.8

C=CC(O)CC=O + S (hydrogen sulfide) -> O=CCS + C=CCO (allyl alcohol): ΔH 10.0 kcal/mol
  broken: C-C in C=CC(O)CC=O 65.8, S-H in S (hydrogen sulfide) 90.9
  formed: C-S in O=CCS 67.1, C-H in C=CCO (allyl alcohol) 79.6

Fc1cnccc1Cl + CCl (chloromethane) -> Cc1ccncc1F + ClCl (chlorine): ΔH 15.3 kcal/mol
  broken: C-Cl in Fc1cnccc1Cl 96.0, C-Cl in CCl (chloromethane) 83.6
  formed: C-C in Cc1ccncc1F 106.5, Cl-Cl in ClCl (chlorine) 57.8

C=NC(=O)COC(C)=O + C (methane) -> COC(C)=O (methyl acetate) + C=NC(C)=O: ΔH 3.0 kcal/mol
  broken: O-C in C=NC(=O)COC(C)=O 82.4, C-H in C (methane) 104.7
  formed: O-C in COC(C)=O (methyl acetate) 87.2, C-H in C=NC(C)=O 96.9

O=C(CCl)C(O)O + CCl (chloromethane) -> CC(O)O + O=C(Cl)CCl: ΔH -8.5 kcal/mol
  broken: C-C in O=C(CCl)C(O)O 82.3, C-Cl in CCl (chloromethane) 83.6
  formed: C-C in CC(O)O 92.0, C-Cl in O=C(Cl)CCl 82.4

ClCC#CCCl + ClCl (chlorine) -> ClCC#CC(Cl)Cl + Cl (hydrogen chloride): ΔH -23.5 kcal/mol
  broken: C-H in ClCC#CCCl 86.7, Cl-Cl in ClCl (chlorine) 57.8
  formed: C-Cl in ClCC#CC(Cl)Cl 65.0, H-Cl in Cl (hydrogen chloride) 103.0